Calculated bonds broken and formed (gas phase, 298.15 K, bond dissociation enthalpies in kJ/mol, ±2 kJ/mol)

NCC(S)C(=O)O + CCl -> CC(S)C(=O)O + NCCl: ΔH -17 kJ/mol
  broken: C-C in NCC(S)C(=O)O 286, C-Cl in CCl 350
  formed: C-C in CC(S)C(=O)O 310, C-Cl in NCCl 343

CC(=O)COCBr + C -> CCOCC(C)=O + Br: ΔH -5 kJ/mol
  broken: C-Br in CC(=O)COCBr 290, C-H in C 438
  formed: C-C in CCOCC(C)=O 368, Br-H in Br 365